Conformers, computed (isolated molecules, atoms numbered as in the SMILES, hydrogens last, ±0.1 kcal/mol)

CCOc1c(C(=O)[C@@H](C#N)[C@H](C)Oc2cc(N)ns2)cnnc1O

conformer: shape | ΔE (kcal/mol)
1: C1-C2-O3-C4 51°; C2-O3-C4-C5 -136°; C4-C5-C6-O7 154°; C5-C6-C8-C9 93°; C6-C8-C11-C12 -177° | 0.00
2: C1-C2-O3-C4 161°; C2-O3-C4-C5 116°; C4-C5-C6-O7 -146°; C5-C6-C8-C9 -90°; C6-C8-C11-C12 167° | 0.23
3: C1-C2-O3-C4 161°; C2-O3-C4-C5 -147°; C4-C5-C6-O7 152°; C5-C6-C8-C9 106°; C6-C8-C11-C12 -178° | 0.37
4: C1-C2-O3-C4 159°; C2-O3-C4-C5 -138°; C4-C5-C6-O7 154°; C5-C6-C8-C9 110°; C6-C8-C11-C12 -149° | 1.46
5: C1-C2-O3-C4 -166°; C2-O3-C4-C5 151°; C4-C5-C6-O7 112°; C5-C6-C8-C9 27°; C6-C8-C11-C12 -74° | 2.56

C#CNC1(S(=O)(=O)Nc2ncccn2)CCCCC1

1: C2-N3-C4-S5 92°; N3-C4-S5-O6 -165°; C4-S5-N8-C9 92°; S5-N8-C9-N10 160°; N3 on C4 axial; S5 on C4 equatorial | 0.00
2: C2-N3-C4-S5 -83°; N3-C4-S5-O6 39°; C4-S5-N8-C9 88°; S5-N8-C9-N10 -42°; N3 on C4 axial; S5 on C4 equatorial; hydrogen bond N3-H···N10 2.02 Å | 0.58
3: C2-N3-C4-S5 82°; N3-C4-S5-O6 57°; C4-S5-N8-C9 102°; S5-N8-C9-N10 -39°; N3 on C4 axial; S5 on C4 equatorial | 3.14
4: C2-N3-C4-S5 83°; N3-C4-S5-O6 -38°; C4-S5-N8-C9 -88°; S5-N8-C9-N10 41°; hydrogen bond N3-H···N10 2.02 Å | 5.50
5: C2-N3-C4-S5 70°; N3-C4-S5-O6 42°; C4-S5-N8-C9 -85°; S5-N8-C9-N10 0° | 6.21

O=S(=O)(Nc1ccccc1)c1cnsn1

1: O1-S2-N4-C5 -57°; S2-N4-C5-C6 66°; O1-S2-C11-C12 -10° | 0.00
2: O1-S2-N4-C5 -55°; S2-N4-C5-C6 -123°; O1-S2-C11-C12 -141° | 1.66
3: O1-S2-N4-C5 57°; S2-N4-C5-C6 121°; O1-S2-C11-C12 145° | 1.67
4: O1-S2-N4-C5 26°; S2-N4-C5-C6 -157°; O1-S2-C11-C12 137° | 2.44

C=CC[C@@](N)(C#N)CN(C)C

1: C1-C2-C3-C4 109°; C2-C3-C4-N5 -64°; C3-C4-N5-H17 -177°; C3-C4-C8-N9 175°; C4-C8-N9-C10 100° | 0.00
2: C1-C2-C3-C4 124°; C2-C3-C4-N5 60°; C3-C4-N5-H17 -171°; C3-C4-C8-N9 176°; C4-C8-N9-C10 96° | 1.03
3: C1-C2-C3-C4 111°; C2-C3-C4-N5 -65°; C3-C4-N5-H17 53°; C3-C4-C8-N9 -63°; C4-C8-N9-C10 135° | 1.25
4: C1-C2-C3-C4 -113°; C2-C3-C4-N5 -177°; C3-C4-N5-H17 59°; C3-C4-C8-N9 49°; C4-C8-N9-C10 85° | 2.45
5: C1-C2-C3-C4 -104°; C2-C3-C4-N5 -55°; C3-C4-N5-H17 67°; C3-C4-C8-N9 -46°; C4-C8-N9-C10 161° | 3.10